**Heats of reaction (computed, gas phase, 298.15 K, ±0.7 kcal/mol)**

reaction: ΔH (kcal/mol) | Gibbs energy of reaction (kcal/mol)
FC(F)c1ccccn1 + O[N+](=O)[O-] → O=[N+]([O-])c1ccnc(C(F)F)c1 + O: -26.7 | -25.3
N#CCN=CCC=O + ClCl → N#CC(Cl)N=CCC=O + Cl: -25.8 | -25.0